Calculated bond lengths and angles (isolated molecules, atoms numbered as in the SMILES, hydrogens last)

NC[C@]1(Cl)N[C@H]([N+](=O)[O-])[C@@H]1C#C[C@H]1C[C@@H]2NCC[C@@H]2OCO1

| bond | length (Å) |
| --- | --- |
| N1-C2 | 1.456 |
| C2-C3 | 1.516 |
| C3-Cl4 | 1.803 |
| C3-N5 | 1.444 |
| N5-C6 | 1.429 |
| C6-N7 | 1.518 |
| N7=O8 | 1.221 |
| N7-O9 | 1.218 |
| C6-C10 | 1.562 |
| C10-C11 | 1.445 |
| C11#C12 | 1.206 |
| C12-C13 | 1.464 |
| C13-C14 | 1.540 |
| C14-C15 | 1.519 |
| C15-N16 | 1.468 |
| N16-C17 | 1.462 |
| C17-C18 | 1.520 |
| C18-C19 | 1.522 |
| C19-O20 | 1.421 |
| O20-C21 | 1.400 |
| C21-O22 | 1.400 |
| C10-C3 | 1.558 |
| O22-C13 | 1.426 |
| C19-C15 | 1.556 |
| N1-H23 | 1.009 |
| N1-H24 | 1.011 |
| C2-H25 | 1.093 |
| C2-H26 | 1.089 |
| N5-H27 | 1.012 |
| C6-H28 | 1.086 |
| C10-H29 | 1.087 |
| C13-H30 | 1.095 |
| C14-H31 | 1.088 |
| C14-H32 | 1.090 |
| C15-H33 | 1.095 |
| N16-H34 | 1.011 |
| C17-H35 | 1.098 |
| C17-H36 | 1.088 |
| C18-H37 | 1.087 |
| C18-H38 | 1.090 |
| C19-H39 | 1.093 |
| C21-H40 | 1.093 |
| C21-H41 | 1.092 |

| angle | value (degrees) |
| --- | --- |
| N1-C2-C3 | 108.0 |
| C2-C3-Cl4 | 107.9 |
| C2-C3-N5 | 115.4 |
| C2-C3-C10 | 118.0 |
| Cl4-C3-N5 | 112.5 |
| Cl4-C3-C10 | 112.9 |
| N5-C3-C10 | 89.3 |
| C3-N5-C6 | 94.1 |
| N5-C6-N7 | 116.3 |
| N5-C6-C10 | 89.7 |
| N7-C6-C10 | 111.0 |
| C6-N7-O8 | 118.9 |
| C6-N7-O9 | 115.4 |
| O8-N7-O9 | 125.7 |

NC[C@]1(Cl)N[C@H]([N+](=O)[O-])[C@@H]1C#C[C@@H]1C[C@H]2NCC[C@H]2OCO1

| bond | length (Å) |
| --- | --- |
| N1-C2 | 1.455 |
| C2-C3 | 1.516 |
| C3-Cl4 | 1.802 |
| C3-N5 | 1.446 |
| N5-C6 | 1.431 |
| C6-N7 | 1.516 |
| N7=O8 | 1.220 |
| N7-O9 | 1.218 |
| C6-C10 | 1.558 |
| C10-C11 | 1.445 |
| C11#C12 | 1.206 |
| C12-C13 | 1.463 |
| C13-C14 | 1.527 |
| C14-C15 | 1.521 |
| C15-N16 | 1.465 |
| N16-C17 | 1.474 |
| C17-C18 | 1.552 |
| C18-C19 | 1.523 |
| C19-O20 | 1.429 |
| O20-C21 | 1.396 |
| C21-O22 | 1.402 |
| C10-C3 | 1.556 |
| O22-C13 | 1.425 |
| C19-C15 | 1.540 |
| N1-H23 | 1.009 |
| N1-H24 | 1.011 |
| C2-H25 | 1.089 |
| C2-H26 | 1.093 |
| N5-H27 | 1.012 |
| C6-H28 | 1.086 |
| C10-H29 | 1.087 |
| C13-H30 | 1.094 |
| C14-H31 | 1.090 |
| C14-H32 | 1.091 |
| C15-H33 | 1.095 |
| N16-H34 | 1.014 |
| C17-H35 | 1.089 |
| C17-H36 | 1.087 |
| C18-H37 | 1.087 |
| C18-H38 | 1.089 |
| C19-H39 | 1.092 |
| C21-H40 | 1.092 |
| C21-H41 | 1.092 |

| angle | value (degrees) |
| --- | --- |
| N1-C2-C3 | 108.2 |
| C2-C3-Cl4 | 108.0 |
| C2-C3-N5 | 115.4 |
| C2-C3-C10 | 117.7 |
| Cl4-C3-N5 | 112.6 |
| Cl4-C3-C10 | 113.1 |
| N5-C3-C10 | 89.2 |
| C3-N5-C6 | 93.7 |
| N5-C6-N7 | 115.9 |
| N5-C6-C10 | 89.7 |
| N7-C6-C10 | 111.3 |
| C6-N7-O8 | 118.7 |
| C6-N7-O9 | 115.3 |
| O8-N7-O9 | 126.0 |

NC[C@]1(F)CC[C@@H](CSc2ncccn2)S[C@@H]1Cl

| bond | length (Å) |
| --- | --- |
| N1-C2 | 1.448 |
| C2-C3 | 1.529 |
| C3-F4 | 1.403 |
| C3-C5 | 1.516 |
| C5-C6 | 1.523 |
| C6-C7 | 1.522 |
| C7-C8 | 1.522 |
| C8-S9 | 1.803 |
| S9-C10 | 1.752 |
| C10:N11 | 1.339 |
| N11:C12 | 1.329 |
| C12:C13 | 1.390 |
| C13:C14 | 1.383 |
| C14:N15 | 1.337 |
| C7-S16 | 1.815 |
| S16-C17 | 1.784 |
| C17-Cl18 | 1.806 |
| C17-C3 | 1.532 |
| N15:C10 | 1.333 |
| N1-H19 | 1.011 |
| N1-H20 | 1.011 |
| C2-H21 | 1.091 |
| C2-H22 | 1.088 |
| C5-H23 | 1.091 |
| C5-H24 | 1.092 |
| C6-H25 | 1.093 |
| C6-H26 | 1.092 |
| C7-H27 | 1.091 |
| C8-H28 | 1.088 |
| C8-H29 | 1.091 |
| C12-H30 | 1.082 |
| C13-H31 | 1.078 |
| C14-H32 | 1.082 |
| C17-H33 | 1.087 |

| angle | value (degrees) |
| --- | --- |
| N1-C2-C3 | 116.7 |
| C2-C3-F4 | 106.0 |
| C2-C3-C5 | 111.0 |
| C2-C3-C17 | 113.3 |
| F4-C3-C5 | 108.2 |
| F4-C3-C17 | 104.5 |
| C5-C3-C17 | 113.2 |
| C3-C5-C6 | 113.9 |
| C5-C6-C7 | 112.5 |
| C6-C7-C8 | 110.5 |
| C6-C7-S16 | 110.9 |
| C8-C7-S16 | 108.4 |
| C7-C8-S9 | 115.2 |
| C8-S9-C10 | 101.0 |

NC[C@]1(N)[C@H](F)CO[C@H]1CNc1ccccc1

| bond | length (Å) |
| --- | --- |
| N1-C2 | 1.463 |
| C2-C3 | 1.527 |
| C3-N4 | 1.458 |
| C3-C5 | 1.530 |
| C5-F6 | 1.397 |
| C5-C7 | 1.511 |
| C7-O8 | 1.427 |
| O8-C9 | 1.428 |
| C9-C10 | 1.510 |
| C10-N11 | 1.447 |
| N11-C12 | 1.393 |
| C12:C13 | 1.402 |
| C13:C14 | 1.384 |
| C14:C15 | 1.394 |
| C15:C16 | 1.387 |
| C16:C17 | 1.393 |
| C9-C3 | 1.530 |
| C17:C12 | 1.397 |
| N1-H18 | 1.012 |
| N1-H19 | 1.010 |
| C2-H20 | 1.092 |
| C2-H21 | 1.091 |
| N4-H22 | 1.015 |
| N4-H23 | 1.012 |
| C5-H24 | 1.088 |
| C7-H25 | 1.089 |
| C7-H26 | 1.089 |
| C9-H27 | 1.096 |
| C10-H28 | 1.094 |
| C10-H29 | 1.097 |
| N11-H30 | 1.009 |
| C13-H31 | 1.083 |
| C14-H32 | 1.081 |
| C15-H33 | 1.080 |
| C16-H34 | 1.081 |
| C17-H35 | 1.080 |

| angle | value (degrees) |
| --- | --- |
| N1-C2-C3 | 109.4 |
| C2-C3-N4 | 113.4 |
| C2-C3-C5 | 112.8 |
| C2-C3-C9 | 112.6 |
| N4-C3-C5 | 105.1 |
| N4-C3-C9 | 112.0 |
| C5-C3-C9 | 100.0 |
| C3-C5-F6 | 109.6 |
| C3-C5-C7 | 103.2 |
| F6-C5-C7 | 109.8 |
| C5-C7-O8 | 106.7 |
| C7-O8-C9 | 109.6 |
| O8-C9-C10 | 108.3 |
| O8-C9-C3 | 106.5 |